Distorted molecules: computed forces (eV/Å, ±0.009) and positions (Å); atoms in the order of the SMILES, hydrogens last

CC(=O)N/C=C\[C@@H]([SiH3])C=O

Energy above the relaxed shape: 3.926 eV

{"atoms": ["C", "C", "O", "N", "C", "C", "C", "Si", "C", "O", "H", "H", "H", "H", "H", "H", "H", "H", "H", "H", "H"],
 "forces": [[-0.212, 1.483, -11.615], [1.756, 4.465, 5.474], [-0.778, -0.677, 0.847], [1.355, -6.662, -4.179], [-0.896, 2.118, 2.423], [-0.678, 2.056, 1.221], [-0.115, 3.753, 2.96], [-4.188, 1.788, 0.839], [0.417, -3.246, -2.677], [-0.106, 3.849, 2.684], [1.123, -2.42, 2.501], [-2.548, 0.078, 1.85], [1.063, 0.516, 1.251], [-0.537, 0.683, 0.378], [0.245, -1.746, -0.195], [0.181, -0.494, -0.029], [1.131, -1.927, -2.322], [0.439, 0.023, -0.264], [0.817, -0.243, 1.515], [1.48, -1.88, -2.215], [0.049, -1.516, -0.448]],
 "positions": [[0.115, -2.371, -2.233], [0.046, -2.405, -0.887], [0.457, -3.291, -0.202], [-0.092, -0.915, -0.299], [-0.279, -0.952, 0.993], [-0.516, 0.17, 1.64], [-0.479, 1.551, 1.078], [1.508, 2.067, 0.938], [-1.241, 2.075, -0.078], [-1.47, 1.262, -1.061], [-0.295, -1.347, -2.885], [1.216, -2.497, -2.752], [-0.54, -3.121, -2.805], [-0.525, -0.292, -0.951], [-0.262, -1.787, 1.625], [-0.728, 0.203, 2.701], [-0.85, 2.332, 2.014], [1.461, 3.495, 0.586], [1.959, 1.899, 2.244], [1.91, 1.164, 0.031], [-1.473, 3.2, -0.061]]}

C=CO[C@@H](/C=C/C(=O)OC)C(C)=O

Energy above the relaxed shape: 2.056 eV

{"atoms": ["C", "C", "O", "C", "C", "C", "C", "O", "O", "C", "C", "C", "O", "H", "H", "H", "H", "H", "H", "H", "H", "H", "H", "H", "H"],
 "forces": [[0.162, 0.09, -0.028], [0.21, 0.142, 0.327], [-2.932, 0.949, -1.494], [5.354, -7.379, 4.173], [-0.565, 1.577, -1.828], [0.363, 0.006, -1.022], [-0.081, -0.401, -0.016], [0.034, 0.048, 0.025], [0.004, 0.053, -0.052], [-0.019, -0.025, -0.015], [-1.133, 2.398, 0.134], [-0.099, 0.52, 0.865], [-0.126, -0.63, -0.42], [-0.017, 0.063, -0.006], [-0.008, -0.049, -0.049], [0.093, -0.014, -0.087], [-0.97, 2.383, -0.936], [-0.123, -0.054, 0.313], [-0.019, 0.138, 0.034], [-0.003, 0.004, 0.006], [0.015, 0.035, -0.001], [-0.002, 0.006, 0.003], [0.051, -0.004, -0.006], [-0.141, 0.101, 0.051], [-0.048, 0.046, 0.031]],
 "positions": [[-1.217, -2.044, 3.06], [-1.703, -1.691, 1.871], [-1.071, -1.001, 0.884], [0.114, -0.409, 1.018], [0.908, -0.185, -0.137], [0.259, -0.032, -1.291], [0.989, 0.468, -2.477], [2.155, 0.773, -2.509], [0.171, 0.543, -3.54], [0.8, 1.022, -4.732], [0.434, 0.444, 2.179], [-0.664, 1.463, 2.259], [1.437, 0.482, 2.851], [-0.22, -1.811, 3.398], [-1.86, -2.597, 3.725], [-2.71, -1.933, 1.564], [0.829, -1.539, 1.5], [1.959, 0.068, -0.077], [-0.787, -0.272, -1.4], [1.621, 0.367, -5.014], [1.184, 2.026, -4.578], [0.028, 1.017, -5.492], [-0.913, 1.825, 1.261], [-0.348, 2.282, 2.897], [-1.56, 0.996, 2.668]]}

CN(CN)C(=O)CC(F)(F)F

Energy above the relaxed shape: 1.491 eV

{"atoms": ["C", "N", "C", "N", "C", "O", "C", "C", "F", "F", "F", "H", "H", "H", "H", "H", "H", "H", "H", "H"],
 "forces": [[-0.028, 0.019, 0.005], [-0.091, 0.018, 0.049], [0.075, 0.016, -0.025], [-0.073, -0.007, 0.001], [0.197, -0.322, -0.135], [-0.095, 0.058, 0.004], [-1.046, 0.428, 0.402], [-1.794, -0.249, 0.402], [4.448, -1.703, -1.627], [-1.028, 1.082, -0.332], [-0.613, 0.624, 1.227], [0.0, 0.0, -0.003], [0.004, -0.006, -0.002], [-0.001, 0.01, -0.012], [0.0, 0.007, 0.001], [-0.009, -0.002, 0.03], [0.018, -0.008, -0.008], [0.029, 0.005, 0.014], [0.016, 0.008, 0.035], [-0.006, 0.023, -0.023]],
 "positions": [[-0.228, 0.689, -1.553], [0.658, 0.401, -0.442], [1.983, -0.14, -0.78], [2.118, -1.57, -0.708], [0.314, 0.343, 0.868], [1.089, -0.075, 1.716], [-1.063, 0.827, 1.298], [-2.093, -0.274, 1.28], [-3.631, 0.317, 1.835], [-1.752, -1.299, 2.055], [-2.285, -0.762, 0.043], [0.262, 1.383, -2.234], [-0.479, -0.221, -2.1], [-1.154, 1.136, -1.215], [2.701, 0.303, -0.097], [2.203, 0.193, -1.793], [1.952, -1.877, 0.241], [1.458, -2.038, -1.316], [-1.446, 1.65, 0.701], [-0.964, 1.153, 2.33]]}

COC[C@@H](CO)CC1CCC1

Energy above the relaxed shape: 2.206 eV

{"atoms": ["C", "O", "C", "C", "C", "O", "C", "C", "C", "C", "C", "H", "H", "H", "H", "H", "H", "H", "H", "H", "H", "H", "H", "H", "H", "H", "H", "H", "H"],
 "forces": [[4.544, -1.661, 0.15], [-4.028, 0.171, 0.736], [6.808, 2.154, -1.62], [1.042, -0.327, -2.459], [-1.341, 0.953, -2.404], [-0.499, -3.508, -1.132], [2.636, 2.997, 2.029], [-1.363, -0.448, -0.676], [3.664, -0.171, 0.83], [-3.353, 0.647, -0.957], [-4.288, 1.516, -0.736], [-0.846, -0.918, -0.665], [-0.205, 1.412, 0.871], [0.056, 0.461, -0.437], [-4.334, 1.003, 1.702], [-1.292, -1.975, -0.054], [-1.754, 0.047, 1.305], [0.15, -0.167, 0.164], [0.51, 0.344, 1.239], [1.076, 1.433, 2.456], [-0.81, 0.331, 0.53], [-0.534, -1.835, -2.36], [0.041, -0.198, 0.467], [-0.391, 0.653, 0.308], [-0.8, -0.968, -0.991], [0.775, 0.71, 0.714], [0.653, -0.526, -0.478], [3.831, -0.596, 2.482], [0.051, -1.531, -1.012]],
 "positions": [[1.489, -0.906, 2.76], [0.177, -0.828, 2.837], [-0.482, -0.117, 1.819], [-0.554, -0.833, 0.524], [-1.428, -2.052, 0.661], [-0.918, -2.971, 1.498], [-1.127, 0.051, -0.584], [-0.076, 1.15, -1.036], [-0.499, 1.964, -2.305], [1.141, 1.884, -2.661], [1.243, 0.695, -1.753], [2.068, 0.07, 2.888], [1.841, -1.554, 1.872], [1.786, -1.529, 3.635], [-1.327, 0.282, 2.133], [0.19, 0.889, 1.689], [0.505, -1.091, 0.084], [-2.429, -1.677, 0.964], [-1.627, -2.514, -0.362], [-0.568, -2.57, 2.236], [-2.005, 0.587, -0.302], [-1.376, -0.475, -1.418], [0.14, 1.902, -0.286], [-0.882, 2.951, -2.204], [-1.053, 1.421, -3.007], [1.553, 2.803, -2.344], [1.247, 1.833, -3.726], [2.02, 0.584, -1.157], [0.966, -0.187, -2.239]]}

NCC(=O)CC(=O)O

Energy above the relaxed shape: 4.986 eV

{"atoms": ["N", "C", "C", "O", "C", "C", "O", "O", "H", "H", "H", "H", "H", "H", "H"],
 "forces": [[-1.476, 2.895, -3.021], [-2.778, 5.706, 14.36], [6.601, 1.732, -4.949], [-5.434, -1.47, -1.822], [9.297, 6.279, -3.81], [5.375, -2.633, 0.05], [-3.35, 1.385, 2.72], [0.647, -0.743, -2.163], [1.572, -1.179, -0.013], [-1.237, -2.256, 0.678], [1.495, -1.699, -1.877], [0.998, -3.389, -7.327], [-9.769, -4.607, 6.143], [-0.77, -1.142, 1.25], [-1.172, 1.12, -0.218]],
 "positions": [[1.254, 1.173, -0.382], [-0.004, 1.066, -1.425], [-1.26, 0.178, -0.388], [-2.12, -0.134, -1.076], [-0.831, -0.313, 0.864], [0.2, -1.332, 0.784], [0.989, -1.73, -0.113], [0.396, -1.747, 2.14], [1.766, 0.449, -0.806], [1.784, 2.092, -0.665], [-0.596, 2.064, -1.191], [0.139, 0.653, -2.247], [-1.556, -0.72, 1.182], [-0.278, 0.617, 1.193], [1.139, -2.42, 2.135]]}

C#CCO[SiH2]C(=O)OC

Energy above the relaxed shape: 0.171 eV

{"atoms": ["C", "C", "C", "O", "Si", "C", "O", "O", "C", "H", "H", "H", "H", "H", "H", "H", "H"],
 "forces": [[-0.3, 0.823, 0.096], [0.467, -1.266, -0.205], [-0.404, 0.491, 0.308], [-1.012, -0.742, 0.314], [1.243, 0.96, 0.067], [2.215, 1.471, 0.189], [-1.021, -0.579, -1.008], [-0.828, -0.773, 0.724], [-2.443, -0.696, -0.323], [0.058, -0.151, 0.0], [-0.126, -0.011, -0.341], [0.266, 0.136, -0.042], [-0.135, 0.036, 0.011], [0.018, -0.305, -0.161], [0.726, -0.375, 0.17], [0.176, 0.5, 0.266], [1.099, 0.479, -0.067]],
 "positions": [[2.771, -1.327, -1.389], [2.421, -0.192, -1.146], [1.987, 1.147, -0.821], [0.734, 1.472, -1.423], [-0.649, 0.533, -1.273], [-0.951, 0.169, 0.582], [-0.178, 0.53, 1.474], [-2.066, -0.475, 0.786], [-2.302, -0.771, 2.173], [3.069, -2.31, -1.643], [1.941, 1.261, 0.273], [2.685, 1.872, -1.214], [-1.718, 1.361, -1.826], [-0.553, -0.743, -1.962], [-1.548, -1.392, 2.59], [-2.415, 0.133, 2.734], [-3.291, -1.309, 2.188]]}

O=CCB[SiH3]

Energy above the relaxed shape: 0.793 eV

{"atoms": ["O", "C", "C", "B", "Si", "H", "H", "H", "H", "H", "H", "H"],
 "forces": [[0.165, 0.529, 1.672], [-1.332, -1.535, -4.095], [1.579, -1.01, -0.696], [-2.969, 0.113, -1.223], [-1.236, 0.727, 0.228], [0.204, 0.577, 0.985], [-0.454, 1.766, 0.798], [1.54, -0.09, 1.39], [1.129, -0.235, 1.221], [0.068, -0.011, 0.118], [1.192, -0.227, -0.409], [0.116, -0.604, 0.011]],
 "positions": [[-2.221, 0.089, 2.201], [-1.168, -0.415, 1.926], [-0.854, -0.513, 0.397], [0.683, -0.009, 0.107], [1.172, 0.791, -1.667], [-0.535, -1.098, 2.499], [-0.599, -1.65, 0.117], [-1.731, -0.248, -0.309], [1.385, -0.067, 0.993], [0.195, 0.427, -2.726], [2.461, 0.399, -2.102], [1.098, 2.302, -1.527]]}

NCCC#Cc1ccc(N)cc1

Energy above the relaxed shape: 3.934 eV

{"atoms": ["N", "C", "C", "C", "C", "C", "C", "C", "C", "N", "C", "C", "H", "H", "H", "H", "H", "H", "H", "H", "H", "H", "H", "H"],
 "forces": [[0.477, 3.651, 6.305], [-1.467, -2.842, -4.095], [-2.534, 6.69, -2.856], [-5.744, 2.879, 1.45], [8.559, -5.261, -4.384], [-4.342, 6.392, 4.096], [-0.531, -3.433, -0.679], [-0.479, 4.454, -1.573], [-3.0, -1.077, 3.794], [9.098, -0.638, -3.001], [0.474, 0.08, -0.773], [2.028, -4.668, -1.375], [-1.117, 0.605, -2.51], [1.464, -0.549, -0.858], [0.414, -0.66, -0.918], [0.939, -0.871, 1.887], [3.49, -4.03, 4.736], [-0.722, -1.982, -1.123], [0.733, 1.281, -0.632], [-0.1, -0.643, 0.596], [-5.858, -4.473, 4.316], [-1.523, 3.474, -2.277], [-0.152, 1.355, -0.227], [-0.107, 0.267, 0.099]],
 "positions": [[3.939, -0.257, -1.197], [3.307, -1.138, -1.989], [2.355, -2.227, -1.405], [1.272, -1.452, -0.767], [0.248, -0.805, -0.309], [-0.771, -0.12, 0.153], [-1.453, -0.548, 1.339], [-2.537, 0.053, 1.901], [-2.834, 1.405, 1.412], [-3.921, 2.179, 2.033], [-2.071, 2.022, 0.493], [-1.046, 1.38, -0.102], [4.446, -0.686, -0.32], [3.174, 0.3, -0.691], [4.106, -1.704, -2.422], [2.763, -0.61, -2.895], [2.712, -2.578, -0.595], [2.034, -2.747, -2.234], [-1.385, -1.623, 1.694], [-3.173, -0.323, 2.66], [-4.505, 1.7, 2.485], [-4.212, 2.923, 1.563], [-2.342, 2.977, 0.157], [-0.451, 1.799, -0.903]]}